Conformers (calculated, isolated molecules, atoms numbered as in the SMILES, hydrogens last, ±0.4 kJ/mol)

OB(O)[C@H]1COO1:

conformer: shape, ΔE (kJ/mol)
1: H8-O1-B2-O3 1°; O1-B2-O3-H9 -179°; O1-B2-C4-C5 88°; hydrogen bond O3-H···O7 2.24 Å, 0.0
2: H8-O1-B2-O3 -1°; O1-B2-O3-H9 -2°; O1-B2-C4-C5 -129°, 26.7
3: H8-O1-B2-O3 1°; O1-B2-O3-H9 -5°; O1-B2-C4-C5 13°, 29.2

OCC[C@H]1COO1:

1: H8-O1-C2-C3 55°; O1-C2-C3-C4 -74°; C2-C3-C4-C5 -54°; hydrogen bond O1-H···O7 2.07 Å, 0.0
2: H8-O1-C2-C3 -179°; O1-C2-C3-C4 -58°; C2-C3-C4-C5 81°, 0.8
3: H8-O1-C2-C3 173°; O1-C2-C3-C4 -65°; C2-C3-C4-C5 -166°, 1.7
4: H8-O1-C2-C3 -49°; O1-C2-C3-C4 76°; C2-C3-C4-C5 -157°; hydrogen bond O1-H···O7 2.08 Å, 3.5
5: H8-O1-C2-C3 -178°; O1-C2-C3-C4 80°; C2-C3-C4-C5 -38°, 4.5

C1CC(C2COOC2)C1:

1: C2-C3-C4-C5 67°, 0.0
2: C2-C3-C4-C5 78°, 2.6
3: C2-C3-C4-C5 -44°, 6.7
4: C2-C3-C4-C5 -49°, 8.7
5: C2-C3-C4-C5 -162°, 8.8

C1CC1C1COOC1:

1: C2-C3-C4-C5 -92°, 0.0
2: C2-C3-C4-C5 -81°, 3.7